# Geometry and vibrations (computed, gas phase, Å, at the energy minimum)

## CC(C)(C)[C@H]1O[C@@H]1c1ccc([N+](=O)[O-])cc1, C12H15NO3

31
CC(C)(C)[C@H]1O[C@@H]1c1ccc([N+](=O)[O-])cc1 C12H15NO3
C 0.960 1.362 3.033
O 1.881 1.301 5.579
C 0.320 0.736 -3.612
H 1.368 0.987 -3.446
C -0.865 0.208 -0.062
H -1.992 -1.400 -2.186
C -0.682 -0.742 2.231
C -0.357 0.271 1.330
H -0.423 -1.495 4.239
H 1.721 -1.332 -2.472
H 0.683 2.121 1.044
H -1.771 -0.909 -3.860
H 1.087 0.538 -0.964
C -1.642 -0.590 -2.826
C -0.173 -0.270 -2.571
C 0.460 1.325 1.740
C 0.042 0.352 -1.209
H -0.264 1.654 -3.564
H -2.267 0.286 -2.657
H 1.591 2.167 3.376
O -0.819 1.422 -0.817
C -0.187 -0.721 3.527
C 0.630 0.333 3.902
H 0.226 0.319 -4.615
H -1.328 -1.551 1.918
H 0.339 -2.267 -1.888
O 0.850 -0.552 6.019
H -1.776 -0.364 -0.199
H 0.565 -2.008 -3.620
N 1.160 0.364 5.271
C 0.664 -1.545 -2.639

Harmonic vibrations (cm^-1): 32, 44, 54, 62, 96, 150, 179, 216, 225, 262, 267, 289, 290, 335, 356, 361, 404, 419, 462, 481, 509, 532, 556, 636, 682, 702, 754, 784, 827, 852, 860, 873, 888, 930, 951, 955, 964, 965, 986, 1002, 1034, 1048, 1052, 1118, 1122, 1133, 1152, 1193, 1226, 1249, 1262, 1272, 1312, 1327, 1343, 1369, 1386, 1401, 1402, 1425, 1439, 1487, 1490, 1492, 1498, 1512, 1513, 1531, 1538, 1585, 1653, 1656, 3027, 3030, 3036, 3088, 3102, 3106, 3108, 3112, 3117, 3122, 3149, 3185, 3203, 3234, 3236
Zero-point energy: 665.5 kJ/mol
Entropy at 298.15 K (vibrations below 60 cm^-1 counted as 60): 518.6 J/(mol K)
Rotational constants (GHz): 1.632, 0.204, 0.197

## COC(=O)c1cccc(COC(C)=O)c1, C11H12O4

27
COC(=O)c1cccc(COC(C)=O)c1 C11H12O4
H -1.863 -2.786 0.318
C -1.496 1.633 1.752
H -2.347 -0.963 1.926
C -0.458 0.752 -0.303
H -0.077 1.753 -0.459
H -1.590 2.727 4.130
C -0.179 -0.266 -1.209
H -0.463 -2.336 -1.675
O -1.084 2.756 1.588
C -1.235 0.502 0.824
C -2.518 2.334 3.724
O -2.247 1.272 2.804
H 4.499 -2.241 -1.846
C -1.744 -0.776 1.051
H 0.466 -0.679 -3.216
H 4.104 -1.011 -0.625
H -3.124 1.892 4.506
C -1.470 -1.794 0.147
O 2.082 -0.064 -2.076
C 2.618 -1.298 -2.108
C -0.691 -1.543 -0.977
C 0.679 0.016 -2.407
H 4.592 -0.501 -2.234
H 0.542 1.038 -2.748
H -3.056 3.137 3.226
O 2.006 -2.285 -2.431
C 4.054 -1.267 -1.682

Harmonic vibrations (cm^-1): 15, 38, 50, 71, 82, 109, 133, 159, 169, 212, 222, 300, 328, 357, 379, 429, 448, 485, 527, 594, 620, 666, 682, 717, 769, 812, 834, 853, 902, 949, 960, 985, 1009, 1015, 1019, 1041, 1064, 1073, 1119, 1140, 1186, 1189, 1219, 1240, 1270, 1290, 1326, 1340, 1349, 1399, 1419, 1474, 1481, 1487, 1488, 1496, 1498, 1508, 1523, 1636, 1660, 1779, 1796, 3066, 3066, 3090, 3142, 3149, 3151, 3180, 3183, 3192, 3194, 3208, 3223
Zero-point energy: 563.6 kJ/mol
Entropy at 298.15 K (vibrations below 60 cm^-1 counted as 60): 514.2 J/(mol K)
Rotational constants (GHz): 1.354, 0.273, 0.250

## C[S@](=O)/C=C\c1ccccc1, C9H10OS

21
C[S@](=O)/C=C\c1ccccc1 C9H10OS
H -0.150 1.668 -0.094
S 2.290 1.298 -0.812
C -0.804 0.867 0.221
C 2.219 0.088 0.500
H -2.563 1.865 -0.476
O 3.733 1.551 -1.024
H -4.099 0.071 0.264
H -0.765 -2.120 1.811
C 1.157 -0.461 1.105
C -3.036 -0.022 0.433
C -0.275 -0.261 0.860
C -1.159 -1.252 1.300
H -3.190 -1.922 1.420
H 1.384 -1.197 1.869
H 1.774 0.766 -3.049
H 3.228 -0.173 0.797
H 0.744 -0.161 -1.915
H 2.457 -0.638 -2.176
C -2.171 0.984 0.013
C -2.526 -1.140 1.081
C 1.753 0.190 -2.127

Harmonic vibrations (cm^-1): 22, 68, 111, 150, 210, 234, 253, 295, 344, 409, 416, 503, 535, 604, 636, 676, 697, 714, 743, 791, 854, 861, 940, 953, 973, 981, 994, 1010, 1018, 1050, 1104, 1114, 1171, 1176, 1207, 1238, 1324, 1330, 1363, 1384, 1454, 1470, 1482, 1532, 1622, 1648, 1657, 3044, 3144, 3154, 3158, 3171, 3177, 3185, 3194, 3202, 3211
Zero-point energy: 436.4 kJ/mol
Entropy at 298.15 K (vibrations below 60 cm^-1 counted as 60): 425.2 J/(mol K)
Rotational constants (GHz): 2.442, 0.518, 0.469